# Computed electron affinities of radicals (gas phase, 298.15 K, machine-learned potential, ±2 kJ/mol)

{"radical": "COC1C([NH])C1CCO", "anion": "COC1C([NH-])C1CCO", "electron_affinity_kj_per_mol": 156.3}
{"radical": "NS(=O)(=O)[C]1CCc2ccccc21", "anion": "NS(=O)(=O)[C-]1CCc2ccccc21", "electron_affinity_kj_per_mol": 194.3}
{"radical": "[CH2]C(=O)N=Cc1ccc(N)cc1", "anion": "[CH2-]C(=O)N=Cc1ccc(N)cc1", "electron_affinity_kj_per_mol": 197.9}
{"radical": "[NH]c1cc(Cc2ccccc2)ccn1", "anion": "[NH-]c1cc(Cc2ccccc2)ccn1", "electron_affinity_kj_per_mol": 203.3}
{"radical": "COC1C(N)C1CC[O]", "anion": "COC1C(N)C1CC[O-]", "electron_affinity_kj_per_mol": 206.5}
{"radical": "C=C[CH]C(=O)OO", "anion": "C=C[CH-]C(=O)OO", "electron_affinity_kj_per_mol": 211.7}
{"radical": "C=CCC(=O)O[O]", "anion": "C=CCC(=O)O[O-]", "electron_affinity_kj_per_mol": 243.1}
{"radical": "[CH2]C(=O)c1cc(OC(C)=O)no1", "anion": "[CH2-]C(=O)c1cc(OC(C)=O)no1", "electron_affinity_kj_per_mol": 248.4}
{"radical": "[CH2]C(=O)Oc1cc(C(C)=O)on1", "anion": "[CH2-]C(=O)Oc1cc(C(C)=O)on1", "electron_affinity_kj_per_mol": 252.2}
{"radical": "CC(=O)N=Cc1ccc([NH])cc1", "anion": "CC(=O)N=Cc1ccc([NH-])cc1", "electron_affinity_kj_per_mol": 260.4}
{"radical": "[NH]S(=O)(=O)C1CCc2ccccc21", "anion": "[NH-]S(=O)(=O)C1CCc2ccccc21", "electron_affinity_kj_per_mol": 327.4}